Effects of one substituent (calculated, isolated molecules, 298.15 K, machine-learned potential, ±0.03 eV):

Bond dissociation enthalpy:

substituent	molecule	product	bond dissociation enthalpy (eV)
acetyl	CC(=O)c1cccc(CCN(C)C)c1	CC(=O)c1cccc(C[CH]N(C)C)c1 + [H]	3.964
acetamido	CC(=O)Nc1cccc(CCN(C)C)c1	CC(=O)Nc1cccc(C[CH]N(C)C)c1 + [H]	3.964
bromo	CN(C)CCc1cccc(Br)c1	CN(C)[CH]Cc1cccc(Br)c1 + [H]	3.969
carbamoyl	CN(C)CCc1cccc(C(N)=O)c1	CN(C)[CH]Cc1cccc(C(N)=O)c1 + [H]	3.969
formyl	CN(C)CCc1cccc(C=O)c1	CN(C)[CH]Cc1cccc(C=O)c1 + [H]	3.975
chloro	CN(C)CCc1cccc(Cl)c1	CN(C)[CH]Cc1cccc(Cl)c1 + [H]	3.978
methoxy	COc1cccc(CCN(C)C)c1	COc1cccc(C[CH]N(C)C)c1 + [H]	3.978
methylsulfonyl	CN(C)CCc1cccc(S(C)(=O)=O)c1	CN(C)[CH]Cc1cccc(S(C)(=O)=O)c1 + [H]	3.981
hydroxymethyl	CN(C)CCc1cccc(CO)c1	CN(C)[CH]Cc1cccc(CO)c1 + [H]	3.982
ethyl	CCc1cccc(CCN(C)C)c1	CCc1cccc(C[CH]N(C)C)c1 + [H]	3.983
benzyl	CN(C)CCc1cccc(Cc2ccccc2)c1	CN(C)[CH]Cc1cccc(Cc2ccccc2)c1 + [H]	3.983
tert-butyl	CN(C)CCc1cccc(C(C)(C)C)c1	CN(C)[CH]Cc1cccc(C(C)(C)C)c1 + [H]	3.988
methylthio	CSc1cccc(CCN(C)C)c1	CSc1cccc(C[CH]N(C)C)c1 + [H]	3.995
hydroxy	CN(C)CCc1cccc(O)c1	CN(C)[CH]Cc1cccc(O)c1 + [H]	3.997
amino	CN(C)CCc1cccc(N)c1	CN(C)[CH]Cc1cccc(N)c1 + [H]	3.999
vinyl	C=Cc1cccc(CCN(C)C)c1	C=Cc1cccc(C[CH]N(C)C)c1 + [H]	4.000
aminomethyl	CN(C)CCc1cccc(CN)c1	CN(C)[CH]Cc1cccc(CN)c1 + [H]	4.001
H	CN(C)CCc1ccccc1	CN(C)[CH]Cc1ccccc1 + [H]	4.002
cyclopropyl	CN(C)CCc1cccc(C2CC2)c1	CN(C)[CH]Cc1cccc(C2CC2)c1 + [H]	4.003
methyl	Cc1cccc(CCN(C)C)c1	Cc1cccc(C[CH]N(C)C)c1 + [H]	4.004

Imine formation with methylamine with CN:

substituent	molecule	product	reaction enthalpy (eV)
dihydroxyboryl	Cc1ccc(C(C=O)CB(O)O)cc1	CN=CC(CB(O)O)c1ccc(C)cc1 + O	-0.298
nitro	Cc1ccc(C(C=O)C[N+](=O)[O-])cc1	CN=CC(C[N+](=O)[O-])c1ccc(C)cc1 + O	-0.274
methoxycarbonyl	COC(=O)CC(C=O)c1ccc(C)cc1	CN=CC(CC(=O)OC)c1ccc(C)cc1 + O	-0.230
H	Cc1ccc(C(C)C=O)cc1	CN=CC(C)c1ccc(C)cc1 + O	-0.207
isopropenyl	C=C(C)CC(C=O)c1ccc(C)cc1	C=C(C)CC(C=NC)c1ccc(C)cc1 + O	-0.206
cyclobutyl	Cc1ccc(C(C=O)CC2CCC2)cc1	CN=CC(CC1CCC1)c1ccc(C)cc1 + O	-0.196
dimethylphosphino	Cc1ccc(C(C=O)CP(C)C)cc1	CN=CC(CP(C)C)c1ccc(C)cc1 + O	-0.159

Proton affinity:

substituent	molecule	product	proton affinity (eV)
cyano	CC(=O)C1CN(C#N)CCO1	CC(=O)C1CN(C#N)CC[OH+]1	8.195
nitro	CC(=O)C1CN([N+](=O)[O-])CCO1	CC(=O)C1CN([N+](=O)[O-])CC[OH+]1	8.272
trifluoromethyl	CC(=O)C1CN(C(F)(F)F)CCO1	CC(=O)C1CN(C(F)(F)F)CC[OH+]1	8.378
fluoro	CC(=O)C1CN(F)CCO1	CC(=O)C1CN(F)CC[OH+]1	8.428
chloro	CC(=O)C1CN(Cl)CCO1	CC(=O)C1CN(Cl)CC[OH+]1	8.471
bromo	CC(=O)C1CN(Br)CCO1	CC(=O)C1CN(Br)CC[OH+]1	8.502
methylsulfonyl	CC(=O)C1CN(S(C)(=O)=O)CCO1	CC(=O)C1CN(S(C)(=O)=O)CC[OH+]1	8.511
formyl	CC(=O)C1CN(C=O)CCO1	CC(=O)C1CN(C=O)CC[OH+]1	8.525
ethynyl	C#CN1CCOC(C(C)=O)C1	C#CN1CC[OH+]C(C(C)=O)C1	8.527
mercapto	CC(=O)C1CN(S)CCO1	CC(=O)C1CN(S)CC[OH+]1	8.575
methoxycarbonyl	COC(=O)N1CCOC(C(C)=O)C1	COC(=O)N1CC[OH+]C(C(C)=O)C1	8.606
methoxy	CON1CCOC(C(C)=O)C1	CON1CC[OH+]C(C(C)=O)C1	8.653
methyl	CC(=O)C1CN(C)CCO1	CC(=O)C1CN(C)CC[OH+]1	8.665
carbamoyl	CC(=O)C1CN(C(N)=O)CCO1	CC(=O)C1CN(C(N)=O)CC[OH+]1	8.673
hydroxy	CC(=O)C1CN(O)CCO1	CC(=O)C1CN(O)CC[OH+]1	8.674
amino	CC(=O)C1CN(N)CCO1	CC(=O)C1CN(N)CC[OH+]1	8.678
cyclopropyl	CC(=O)C1CN(C2CC2)CCO1	CC(=O)C1CN(C2CC2)CC[OH+]1	8.733
ethyl	CCN1CCOC(C(C)=O)C1	CCN1CC[OH+]C(C(C)=O)C1	8.781
H	CC(=O)C1CNCCO1	CC(=O)C1CNCC[OH+]1	8.781
isopropyl	CC(=O)C1CN(C(C)C)CCO1	CC(=O)C1CN(C(C)C)CC[OH+]1	8.814